Calculated proton affinities (isolated molecules, 298.15 K, ±0.02 eV):

NC(=O)N(N)C1CN(C(N)B(O)O)C(F)O1

ion formed	atom	proton affinity (eV)
NC(=O)N(N)C1CN(C([NH3+])B(O)O)C(F)O1	N	9.820
NC(=O)N(N)C1C[NH+](C(N)B(O)O)C(F)O1	N	9.811
NC(=[OH+])N(N)C1CN(C(N)B(O)O)C(F)O1	O	9.640
NC(=O)N([NH3+])C1CN(C(N)B(O)O)C(F)O1	N	9.143

NCC(N)C(=O)NCC(N)=O

ion formed	atom	proton affinity (eV)
NC(=O)CNC(=O)C(N)C[NH3+]	N	10.281
NCC(N)C(=[OH+])NCC(N)=O	O	10.016
NCC([NH3+])C(=O)NCC(N)=O	N	9.980

N#CC1CC(=O)NC1=O

ion formed	atom	proton affinity (eV)
N#CC1CC(=O)NC1=[OH+]	O	8.006
N#CC1CC(=[OH+])NC1=O	O	8.000
[NH+]#CC1CC(=O)NC1=O	N	7.892

CC(C)COC(=O)NCC#N

ion formed	atom	proton affinity (eV)
CC(C)COC(=[OH+])NCC#N	O	8.656
CC(C)C[OH+]C(=O)NCC#N	O	7.627

CC(C)(C)c1cccnc1C(F)(F)F

ion formed	atom	proton affinity (eV)
CC(C)(C)c1ccc[nH+]c1C(F)(F)F	N	9.549

C=CCC(=O)NC[N+](=O)[O-]

ion formed	atom	proton affinity (eV)
C=CCC(=[OH+])NC[N+](=O)[O-]	O	8.794

CCCC=CCO

ion formed	atom	proton affinity (eV)
CCCC=CC[OH2+]	O	8.322

C=CN1CSC2(S(N)(=O)=O)CCNC(Sc3ccccc3)CC12

ion formed	atom	proton affinity (eV)
C=CN1CSC2(S(N)(=O)=O)CC[NH2+]C(Sc3ccccc3)CC12	N	10.019
C=C[NH+]1CSC2(S(N)(=O)=O)CCNC(Sc3ccccc3)CC12	N	9.989
C=CN1C[SH+]C2(S(N)(=O)=O)CCNC(Sc3ccccc3)CC12	S	8.824